**Conformers (calculated, isolated molecules, atoms numbered as in the SMILES, hydrogens last, machine-learned potential, ±0.1 kcal/mol)**

CO[C@H]1CC[C@H](S(C)(=O)=O)C1=O:

conformer	shape	energy above the lowest (kcal/mol)
1	C1-O2-C3-C4 171°; C5-C6-S7-C8 178°	0.00
2	C1-O2-C3-C4 163°; C5-C6-S7-C8 175°	0.34
3	C1-O2-C3-C4 74°; C5-C6-S7-C8 177°	1.92
4	C1-O2-C3-C4 -58°; C5-C6-S7-C8 177°	2.44

CO[C@H]1CC[C@@H](S(C)(=O)=O)C1=O:

conformer	shape	energy above the lowest (kcal/mol)
1	C1-O2-C3-C4 -177°; C5-C6-S7-C8 -172°	0.00
2	C1-O2-C3-C4 162°; C5-C6-S7-C8 -180°	0.26
3	C1-O2-C3-C4 -67°; C5-C6-S7-C8 -175°	0.47
4	C1-O2-C3-C4 71°; C5-C6-S7-C8 179°	1.34
5	C1-O2-C3-C4 171°; C5-C6-S7-C8 80°	1.95

NC[C@H](Cl)CC(N)=O:

conformer	shape	energy above the lowest (kcal/mol)
1	H9-N1-C2-C3 158°; N1-C2-C3-Cl4 179°; C2-C3-C5-C6 48°; C3-C5-C6-N7 91°; C5-C6-N7-H16 -17°	0.00
2	H9-N1-C2-C3 -71°; N1-C2-C3-Cl4 66°; C2-C3-C5-C6 -68°; C3-C5-C6-N7 161°; C5-C6-N7-H16 -178°	0.67
3	H9-N1-C2-C3 56°; N1-C2-C3-Cl4 178°; C2-C3-C5-C6 44°; C3-C5-C6-N7 84°; C5-C6-N7-H16 -15°	1.02
4	H9-N1-C2-C3 -60°; N1-C2-C3-Cl4 -61°; C2-C3-C5-C6 -172°; C3-C5-C6-N7 -126°; C5-C6-N7-H16 18°	1.34

CN[C@H]1CC[C@H]2CCCC[C@@H]3CCC[C@]32C1:

conformer	shape	energy above the lowest (kcal/mol)
1	C1-N2-C3-C4 165°; N2 on C3 axial; C7 on C6 equatorial; C14 on C15 axial; C11 on C15 equatorial	0.00
2	C1-N2-C3-C4 77°; N2 on C3 axial; C7 on C6 equatorial; C14 on C15 axial; C11 on C15 equatorial	1.09
3	C1-N2-C3-C4 169°	1.11
4	C1-N2-C3-C4 65°	1.69
5	C1-N2-C3-C4 79°; N2 on C3 axial; C7 on C6 equatorial; C14 on C15 axial; C11 on C15 equatorial	1.83

CN[C@H]1CC[C@@H]2CCCC[C@H]3CCC[C@@]32C1:

conformer	shape	energy above the lowest (kcal/mol)
1	C1-N2-C3-C4 166°; N2 on C3 equatorial; C7 on C6 equatorial; C14 on C15 axial; C11 on C15 equatorial	0.00
2	C1-N2-C3-C4 73°; N2 on C3 equatorial; C7 on C6 equatorial; C14 on C15 axial; C11 on C15 equatorial	0.04
3	C1-N2-C3-C4 166°; N2 on C3 equatorial; C7 on C6 equatorial; C14 on C15 axial; C11 on C15 equatorial	0.88
4	C1-N2-C3-C4 64°; N2 on C3 equatorial; C7 on C6 equatorial; C14 on C15 axial; C11 on C15 equatorial	1.28
5	C1-N2-C3-C4 -56°; N2 on C3 equatorial; C7 on C6 equatorial; C14 on C15 axial; C11 on C15 equatorial	1.88

CN[C@H]1CC[C@@H]2CCCC[C@@H]3CCC[C@]32C1:

conformer	shape	energy above the lowest (kcal/mol)
1	C1-N2-C3-C4 167°; N2 on C3 axial; C7 on C6 axial; C14 on C15 axial; C11 on C15 equatorial	0.00
2	C1-N2-C3-C4 166°; N2 on C3 axial; C7 on C6 axial; C14 on C15 axial; C11 on C15 equatorial	0.23
3	C1-N2-C3-C4 159°	1.73
4	C1-N2-C3-C4 79°; N2 on C3 axial; C7 on C6 axial; C14 on C15 axial; C11 on C15 equatorial	1.90
5	C1-N2-C3-C4 78°; N2 on C3 axial; C7 on C6 axial; C14 on C15 axial; C11 on C15 equatorial	2.18